# Conformers, computed (gas phase, atoms numbered as in the SMILES, hydrogens last, machine-learned potential, ±0.1 kcal/mol)

## C=Cc1cccc(C(N)=O)c1

{"conformer": "1", "shape": "C1-C2-C3-C4 172°; C6-C7-C8-N9 18°; C7-C8-N9-H18 172°", "energy_above_the_lowest_kcal_per_mol": 0.00}
{"conformer": "2", "shape": "C1-C2-C3-C4 -8°; C6-C7-C8-N9 19°; C7-C8-N9-H18 172°", "energy_above_the_lowest_kcal_per_mol": 0.02}
{"conformer": "3", "shape": "C1-C2-C3-C4 167°; C6-C7-C8-N9 158°; C7-C8-N9-H18 -172°", "energy_above_the_lowest_kcal_per_mol": 0.11}

## C#C[C@@]1(Cl)[C@@H]2C[C@H](CN)C[C@]2(NO)CN[C@@H]1Cl

{"conformer": "1", "shape": "C6-C7-C8-N9 61°; C7-C8-N9-H25 59°; C10-C11-N12-O13 -69°; C11-N12-O13-H30 125°; C2 on C3 axial; Cl4 on C3 equatorial; C6 on C5 axial; C10 on C11 equatorial; N12 on C11 axial; Cl17 on C16 axial", "energy_above_the_lowest_kcal_per_mol": 0.00}
{"conformer": "2", "shape": "C6-C7-C8-N9 179°; C7-C8-N9-H25 -60°; C10-C11-N12-O13 68°; C11-N12-O13-H30 -126°; C2 on C3 axial; Cl4 on C3 equatorial; C6 on C5 axial; C10 on C11 equatorial; N12 on C11 axial; Cl17 on C16 axial", "energy_above_the_lowest_kcal_per_mol": 0.02}
{"conformer": "3", "shape": "C6-C7-C8-N9 61°; C7-C8-N9-H25 58°; C10-C11-N12-O13 56°; C11-N12-O13-H30 117°; C2 on C3 axial; Cl4 on C3 equatorial; C6 on C5 axial; C10 on C11 equatorial; N12 on C11 axial; Cl17 on C16 axial", "energy_above_the_lowest_kcal_per_mol": 2.88}
{"conformer": "4", "shape": "C6-C7-C8-N9 -65°; C7-C8-N9-H25 -89°; C10-C11-N12-O13 58°; C11-N12-O13-H30 115°; C2 on C3 axial; Cl4 on C3 equatorial; C6 on C5 axial; C10 on C11 equatorial; N12 on C11 axial; Cl17 on C16 axial", "energy_above_the_lowest_kcal_per_mol": 3.31}
{"conformer": "5", "shape": "C6-C7-C8-N9 180°; C7-C8-N9-H25 174°; C10-C11-N12-O13 -53°; C11-N12-O13-H30 -127°; C2 on C3 axial; Cl4 on C3 equatorial; C6 on C5 axial; C10 on C11 equatorial; N12 on C11 axial; Cl17 on C16 axial", "energy_above_the_lowest_kcal_per_mol": 3.55}

## CC(C)(C)C1=C[C@@H]1c1ccccc1

{"conformer": "1", "shape": "C1-C2-C5-C6 121°; C6-C7-C8-C9 -19°", "energy_above_the_lowest_kcal_per_mol": 0.00}
{"conformer": "2", "shape": "C1-C2-C5-C6 -123°; C6-C7-C8-C9 168°", "energy_above_the_lowest_kcal_per_mol": 0.05}

## CC(=O)C[C@@H](O)[C@@H](O)CCC#N

{"conformer": "1", "shape": "C1-C2-C4-C5 174°; C2-C4-C5-O6 57°; C4-C5-O6-H19 -59°; C4-C5-C7-O8 -64°; C5-C7-O8-H21 -49°; hydrogen bond O6-H···O3 1.99 Å; hydrogen bond O8-H···O6 2.21 Å", "energy_above_the_lowest_kcal_per_mol": 0.00}
{"conformer": "2", "shape": "C1-C2-C4-C5 151°; C2-C4-C5-O6 65°; C4-C5-O6-H19 -53°; C4-C5-C7-O8 -63°; C5-C7-O8-H21 -47°; hydrogen bond O6-H···O3 1.96 Å; hydrogen bond O8-H···O6 2.19 Å", "energy_above_the_lowest_kcal_per_mol": 0.03}
{"conformer": "3", "shape": "C1-C2-C4-C5 172°; C2-C4-C5-O6 58°; C4-C5-O6-H19 -60°; C4-C5-C7-O8 -63°; C5-C7-O8-H21 -52°; hydrogen bond O6-H···O3 2.01 Å", "energy_above_the_lowest_kcal_per_mol": 2.03}
{"conformer": "4", "shape": "C1-C2-C4-C5 99°; C2-C4-C5-O6 -69°; C4-C5-O6-H19 -169°; C4-C5-C7-O8 45°; C5-C7-O8-H21 -76°; hydrogen bond O8-H···O3 2.01 Å", "energy_above_the_lowest_kcal_per_mol": 2.41}
{"conformer": "5", "shape": "C1-C2-C4-C5 170°; C2-C4-C5-O6 62°; C4-C5-O6-H19 -60°; C4-C5-C7-O8 57°; C5-C7-O8-H21 82°; hydrogen bond O6-H···O3 2.05 Å", "energy_above_the_lowest_kcal_per_mol": 2.54}

## N[C@@](O)(Cl)Cc1ccco1

{"conformer": "1", "shape": "H11-N1-C2-O3 -167°; N1-C2-O3-H13 -171°; N1-C2-C5-C6 -177°; C2-C5-C6-C7 126°", "energy_above_the_lowest_kcal_per_mol": 0.00}
{"conformer": "2", "shape": "H11-N1-C2-O3 -173°; N1-C2-O3-H13 180°; N1-C2-C5-C6 175°; C2-C5-C6-C7 -78°", "energy_above_the_lowest_kcal_per_mol": 0.66}
{"conformer": "3", "shape": "H11-N1-C2-O3 75°; N1-C2-O3-H13 39°; N1-C2-C5-C6 55°; C2-C5-C6-C7 91°", "energy_above_the_lowest_kcal_per_mol": 1.47}
{"conformer": "4", "shape": "H11-N1-C2-O3 72°; N1-C2-O3-H13 43°; N1-C2-C5-C6 -55°; C2-C5-C6-C7 -101°", "energy_above_the_lowest_kcal_per_mol": 1.57}
{"conformer": "5", "shape": "H11-N1-C2-O3 175°; N1-C2-O3-H13 -51°; N1-C2-C5-C6 59°; C2-C5-C6-C7 86°", "energy_above_the_lowest_kcal_per_mol": 1.99}

18
N[C@@](O)(Cl)Cc1ccco1 conformer 1, 0.00 kcal/mol
N 1.81 -2.29 0.76
C 0.89 -1.46 0.09
O 1.31 -1.36 -1.21
Cl -0.83 -2.22 0.08
C 0.75 -0.11 0.80
C -0.25 0.79 0.20
C -1.33 1.46 0.69
C -1.91 2.17 -0.40
C -1.15 1.89 -1.48
O -0.12 1.05 -1.14
H 1.45 -2.58 1.65
H 2.00 -3.11 0.20
H 0.79 -0.68 -1.65
H 1.75 0.33 0.77
H 0.49 -0.29 1.84
H -1.67 1.43 1.71
H -2.78 2.80 -0.39
H -1.19 2.18 -2.52

18
N[C@@](O)(Cl)Cc1ccco1 conformer 2, 0.66 kcal/mol
N -1.45 -2.18 -1.48
C -1.00 -0.93 -1.00
O -0.45 -0.26 -2.06
Cl -2.42 0.11 -0.35
C -0.03 -1.12 0.17
C 0.56 0.16 0.65
C 1.56 0.94 0.17
C 1.63 2.08 1.04
C 0.68 1.89 1.98
O 0.01 0.72 1.76
H -1.97 -2.67 -0.78
H -2.03 -2.04 -2.30
H -0.14 0.60 -1.73
H 0.76 -1.77 -0.21
H -0.54 -1.62 0.99
H 2.19 0.73 -0.68
H 2.31 2.91 0.98
H 0.35 2.45 2.83

18
N[C@@](O)(Cl)Cc1ccco1 conformer 3, 1.47 kcal/mol
N 1.27 -1.80 -0.18
C 1.40 -0.79 0.83
O 0.61 -1.11 1.90
Cl 3.17 -0.80 1.31
C 1.08 0.65 0.43
C -0.29 0.78 -0.14
C -1.51 1.05 0.39
C -2.44 1.00 -0.70
C -1.72 0.70 -1.80
O -0.40 0.56 -1.49
H 0.38 -1.69 -0.64
H 2.00 -1.71 -0.87
H 0.67 -2.07 2.01
H 1.81 0.98 -0.30
H 1.17 1.27 1.32
H -1.71 1.25 1.42
H -3.50 1.17 -0.66
H -1.98 0.57 -2.84

18
N[C@@](O)(Cl)Cc1ccco1 conformer 4, 1.57 kcal/mol
N -1.39 -1.21 -1.25
C -0.09 -1.61 -0.80
O -0.06 -2.98 -0.66
Cl 1.07 -1.07 -2.09
C 0.39 -1.04 0.54
C 0.37 0.44 0.63
C 1.33 1.39 0.53
C 0.67 2.65 0.69
C -0.64 2.37 0.89
O -0.85 1.02 0.85
H -2.05 -1.32 -0.49
H -1.39 -0.23 -1.51
H -0.50 -3.34 -1.43
H 1.40 -1.41 0.73
H -0.27 -1.47 1.31
H 2.37 1.21 0.34
H 1.12 3.63 0.68
H -1.51 2.97 1.06

## CN(C)[C@@H]1CCC=C1C(F)F

{"conformer": "1", "shape": "C1-N2-C4-C5 50°; C7-C8-C9-F10 4°", "energy_above_the_lowest_kcal_per_mol": 0.00}
{"conformer": "2", "shape": "C1-N2-C4-C5 55°; C7-C8-C9-F10 -6°", "energy_above_the_lowest_kcal_per_mol": 0.80}
{"conformer": "3", "shape": "C1-N2-C4-C5 -71°; C7-C8-C9-F10 26°", "energy_above_the_lowest_kcal_per_mol": 1.71}
{"conformer": "4", "shape": "C1-N2-C4-C5 -162°; C7-C8-C9-F10 141°", "energy_above_the_lowest_kcal_per_mol": 1.72}
{"conformer": "5", "shape": "C1-N2-C4-C5 69°; C7-C8-C9-F10 19°", "energy_above_the_lowest_kcal_per_mol": 2.82}